**Computed conformers of C=C(/C=C\Br)C(F)F (gas phase, atoms numbered as in the SMILES, hydrogens last, ±0.1 kcal/mol)**

conformer: shape | relative energy (kcal/mol)
1: C1-C2-C3-C4 -31°; C1-C2-C6-F7 -119° | 0.00
2: C1-C2-C3-C4 -32°; C1-C2-C6-F7 4° | 1.22
3: C1-C2-C3-C4 -180°; C1-C2-C6-F7 -120° | 3.17